Calculated tautomeric equilibria (gas phase, 298.15 K, from a machine-learned potential, ±0.5 kcal/mol)

tautomer A: tautomer B; ΔH (A to B) (kcal/mol); ΔG (A to B) (kcal/mol)
- C=C(O)CNC(=O)OCOC: COCOC(=O)NCC(C)=O; -9.4; -10.8
- COCOC(O)=NC=C(C)O: COCOC(=O)NCC(C)=O; -22.6; -23.5
- COCOC(O)=NCC(C)=O: COCOC(=O)NCC(C)=O; -18.6; -19.7
- COCOC(=O)NC=C(C)O: COCOC(=O)NCC(C)=O; -7.2; -8.3
- CC(=O)Oc1cccc(NC=[N+]([O-])O)c1: CC(=O)Oc1cccc(NC[N+](=O)[O-])c1; -13.9; -13.3
- C=C(O)Oc1cccc(NC=[N+]([O-])O)c1: CC(=O)Oc1cccc(NC[N+](=O)[O-])c1; -34.7; -34.4
- C=C(O)Oc1cccc(NC[N+](=O)[O-])c1: CC(=O)Oc1cccc(NC[N+](=O)[O-])c1; -24.7; -25.2
- C=CC(CO)=C(O)NCC(N)=O: C=CC(CO)C(=O)NCC(N)=O; -21.5; -21.7
- C=CC(CO)C(=O)NC=C(N)O: C=CC(CO)C(=O)NCC(N)=O; -22.5; -22.7
- C=CC(CO)=C(O)NCC(=N)O: C=CC(CO)C(=O)NCC(N)=O; -33.3; -33.7
- C=CC(CO)C(O)=NCC(N)=O: C=CC(CO)C(=O)NCC(N)=O; -13.8; -14.3
- O=CC1=CNC(=Cc2ccccc2)C=C1: O=Cc1ccc(Cc2ccccc2)nc1; -12.8; -12.9
- OC=c1ccc(=Cc2ccccc2)nc1: O=Cc1ccc(Cc2ccccc2)nc1; -22.9; -23.1
- O=CC1C=CC(=Cc2ccccc2)N=C1: O=Cc1ccc(Cc2ccccc2)nc1; -28.4; -28.1